A relaxed molecule, calculated positions (Å). Atoms in no particular order

atom,x (Å),y (Å),z (Å)
H1,-1.545,-0.489,-1.176
C2,-0.366,-1.245,0.896
H3,-0.443,0.272,3.393
O4,1.707,-0.091,0.849
Cl5,-0.333,-1.857,-2.679
H6,-0.751,-2.002,0.215
C7,-0.951,0.828,2.608
C8,0.686,-0.370,0.248
H9,0.117,-1.738,1.736
H10,-1.723,1.453,3.049
H11,1.998,0.157,-2.406
S12,-1.792,-0.299,1.482
H13,2.206,1.191,-0.981
H14,1.069,1.665,-2.263
N15,0.427,0.131,-1.008
H16,-0.235,1.451,2.081
C17,-0.669,-0.306,-1.782
C18,1.493,0.829,-1.711
H19,-0.891,0.423,-2.553

Bonds of each atom but hydrogen, with their lengths:
C2: H6 1.089, C8 1.514, H9 1.087, S12 1.809
O4: C8 1.217
Cl5: C17 1.823
C7: H3 1.088, H10 1.087, S12 1.801, H16 1.086
C8: C2 1.514, O4 1.217, N15 1.377
S12: C2 1.809, C7 1.801
N15: C8 1.377, C17 1.411, C18 1.455
C17: H1 1.081, Cl5 1.823, N15 1.411, H19 1.084
C18: H11 1.091, H13 1.083, H14 1.088, N15 1.455

Double bond: O4=C8

SMILES: CSCC(=O)N(C)CCl

Atoms in the order of the SMILES: C7, S12, C2, C8, O4, N15, C18, C17, Cl5